# Bonds broken and formed (calculated, isolated molecules, 298.15 K, bond dissociation enthalpies in kJ/mol, ±1.9 kJ/mol)

NCCCCCl + methane, C → CC(CN)CCCl + hydrogen, [H][H]: ΔH 46.2 kJ/mol
  broken: C-H in NCCCCCl 414.7, C-H in methane, C 438.0
  formed: C-C in CC(CN)CCCl 371.1, H-H in hydrogen, [H][H] 435.4

NCCCCN + bromine, BrBr → NBr + NCCCCBr: ΔH 29.7 kJ/mol
  broken: N-C in NCCCCN 356.6, Br-Br in bromine, BrBr 192.5
  formed: N-Br in NBr 217.8, C-Br in NCCCCBr 301.6